# Acidities, computed (isolated molecules, 298.15 K, machine-learned potential, ±0.5 kcal/mol)

## CN(C)CC(=O)C=CO

ion formed	atom	deprotonation enthalpy (kcal/mol)
CN(C)CC(=O)C=C[O-]	O	341.2
CN(C)[CH-]C(=O)C=CO	C	355.0

## COC(=O)C(O)=CC(=O)CCC#N

ion formed	atom	deprotonation enthalpy (kcal/mol)
COC(=O)C([O-])=CC(=O)CCC#N	O	327.0
COC(=O)C(O)=CC(=O)[CH-]CC#N	C	336.7
COC(=O)C(O)=CC(=O)C[CH-]C#N	C	357.8

## COC(=O)C(O)=CC(=O)CP(C)C

ion formed	atom	deprotonation enthalpy (kcal/mol)
COC(=O)C([O-])=CC(=O)CP(C)C	O	331.9
COC(=O)C(O)=CC(=O)[CH-]P(C)C	C	339.6

## COC(=O)C(O)=CC(=O)CS

ion formed	atom	deprotonation enthalpy (kcal/mol)
COC(=O)C([O-])=CC(=O)CS	O	329.2
COC(=O)C(O)=CC(=O)C[S-]	S	336.4
COC(=O)C(O)=CC(=O)[CH-]S	C	339.6

## COC(=O)C(O)=CC(=O)Cc1ccccc1

ion formed	atom	deprotonation enthalpy (kcal/mol)
COC(=O)C([O-])=CC(=O)Cc1ccccc1	O	332.7
COC(=O)C(O)=CC(=O)[CH-]c1ccccc1	C	334.4

## COC(=O)C(O)=CC(C)=O

ion formed	atom	deprotonation enthalpy (kcal/mol)
COC(=O)C([O-])=CC(C)=O	O	336.9
[CH2-]C(=O)C=C(O)C(=O)OC	C	348.7